# Computed conformers (isolated molecules, atoms numbered as in the SMILES, hydrogens last, ±0.1 kcal/mol)

## CC(=O)Nc1ncc(S(C)(=O)=O)cc1CCC[C@@H]1CCCC[C@H]1Br

{"conformer": "1", "shape": "C1-C2-N4-C5 1°; C2-N4-C5-N6 -2°; C7-C8-S9-C10 92°; C13-C14-C15-C16 103°; C14-C15-C16-C17 164°; C17 on C18 equatorial; Br24 on C23 equatorial", "delta_e_kcal_per_mol": 0.00}
{"conformer": "2", "shape": "C1-C2-N4-C5 165°; C2-N4-C5-N6 -122°; C7-C8-S9-C10 92°; C13-C14-C15-C16 -101°; C14-C15-C16-C17 -178°; C17 on C18 equatorial; Br24 on C23 equatorial", "delta_e_kcal_per_mol": 1.56}
{"conformer": "3", "shape": "C1-C2-N4-C5 -172°; C2-N4-C5-N6 128°; C7-C8-S9-C10 -90°; C13-C14-C15-C16 108°; C14-C15-C16-C17 -174°; C17 on C18 equatorial; Br24 on C23 equatorial", "delta_e_kcal_per_mol": 3.36}
{"conformer": "4", "shape": "C1-C2-N4-C5 0°; C2-N4-C5-N6 -4°; C7-C8-S9-C10 88°; C13-C14-C15-C16 105°; C14-C15-C16-C17 -61°; C17 on C18 equatorial; Br24 on C23 equatorial", "delta_e_kcal_per_mol": 3.61}

## Br[C@@H]1COC[C@@H]1COc1cccnc1

{"conformer": "1", "shape": "C5-C6-C7-O8 179°; C6-C7-O8-C9 176°; C7-O8-C9-C10 2°", "delta_e_kcal_per_mol": 0.00}
{"conformer": "2", "shape": "C5-C6-C7-O8 -180°; C6-C7-O8-C9 178°; C7-O8-C9-C10 -177°", "delta_e_kcal_per_mol": 0.06}
{"conformer": "3", "shape": "C5-C6-C7-O8 68°; C6-C7-O8-C9 -180°; C7-O8-C9-C10 2°", "delta_e_kcal_per_mol": 0.43}
{"conformer": "4", "shape": "C5-C6-C7-O8 66°; C6-C7-O8-C9 179°; C7-O8-C9-C10 2°", "delta_e_kcal_per_mol": 1.00}

## C#C[C@@H]1CCC=C[C@H]1OC(C)=O

{"conformer": "1", "shape": "C7-C8-O9-C10 -76°; C8-O9-C10-C11 179°", "delta_e_kcal_per_mol": 0.00}
{"conformer": "2", "shape": "C7-C8-O9-C10 -84°; C8-O9-C10-C11 -179°", "delta_e_kcal_per_mol": 0.09}
{"conformer": "3", "shape": "C7-C8-O9-C10 -155°; C8-O9-C10-C11 179°", "delta_e_kcal_per_mol": 0.14}
{"conformer": "4", "shape": "C7-C8-O9-C10 -119°; C8-O9-C10-C11 -175°", "delta_e_kcal_per_mol": 0.55}
{"conformer": "5", "shape": "C7-C8-O9-C10 61°; C8-O9-C10-C11 -180°", "delta_e_kcal_per_mol": 2.28}

## CO[C@@H](N)C(=O)OCCO

{"conformer": "1", "shape": "C1-O2-C3-N4 176°; O2-C3-N4-H15 61°; O2-C3-C5-O6 -64°; C3-C5-O7-C8 -180°; C5-O7-C8-C9 90°; hydrogen bond O10-H···O6 2.16 Å", "delta_e_kcal_per_mol": 0.00}
{"conformer": "2", "shape": "C1-O2-C3-N4 167°; O2-C3-N4-H15 -59°; O2-C3-C5-O6 101°; C3-C5-O7-C8 174°; C5-O7-C8-C9 70°; hydrogen bond O10-H···O6 1.93 Å", "delta_e_kcal_per_mol": 0.59}
{"conformer": "3", "shape": "C1-O2-C3-N4 -66°; O2-C3-N4-H15 78°; O2-C3-C5-O6 -102°; C3-C5-O7-C8 -177°; C5-O7-C8-C9 88°; hydrogen bond O10-H···O6 2.14 Å", "delta_e_kcal_per_mol": 0.73}
{"conformer": "4", "shape": "C1-O2-C3-N4 161°; O2-C3-N4-H15 -50°; O2-C3-C5-O6 -87°; C3-C5-O7-C8 -173°; C5-O7-C8-C9 78°", "delta_e_kcal_per_mol": 1.41}
{"conformer": "5", "shape": "C1-O2-C3-N4 174°; O2-C3-N4-H15 61°; O2-C3-C5-O6 116°; C3-C5-O7-C8 -176°; C5-O7-C8-C9 81°", "delta_e_kcal_per_mol": 2.00}

## FC[C@@H](Br)CCc1cccs1

{"conformer": "1", "shape": "F1-C2-C3-Br4 177°; C2-C3-C5-C6 177°; C3-C5-C6-C7 -58°; C5-C6-C7-C8 -70°", "delta_e_kcal_per_mol": 0.00}
{"conformer": "2", "shape": "F1-C2-C3-Br4 -69°; C2-C3-C5-C6 172°; C3-C5-C6-C7 -57°; C5-C6-C7-C8 104°", "delta_e_kcal_per_mol": 0.23}
{"conformer": "3", "shape": "F1-C2-C3-Br4 -69°; C2-C3-C5-C6 173°; C3-C5-C6-C7 -59°; C5-C6-C7-C8 -74°", "delta_e_kcal_per_mol": 0.96}
{"conformer": "4", "shape": "F1-C2-C3-Br4 -72°; C2-C3-C5-C6 58°; C3-C5-C6-C7 55°; C5-C6-C7-C8 -121°", "delta_e_kcal_per_mol": 1.25}
{"conformer": "5", "shape": "F1-C2-C3-Br4 -178°; C2-C3-C5-C6 -53°; C3-C5-C6-C7 -175°; C5-C6-C7-C8 -86°", "delta_e_kcal_per_mol": 1.34}

## O/N=C/[C@@H]1CCO[C@@H]2NCSC[C@@H]12

{"conformer": "1", "shape": "H14-O1-N2-C3 180°; N2-C3-C4-C5 -119°", "delta_e_kcal_per_mol": 0.00}
{"conformer": "2", "shape": "H14-O1-N2-C3 -180°; N2-C3-C4-C5 108°", "delta_e_kcal_per_mol": 1.04}
{"conformer": "3", "shape": "H14-O1-N2-C3 180°; N2-C3-C4-C5 8°", "delta_e_kcal_per_mol": 1.48}
{"conformer": "4", "shape": "H14-O1-N2-C3 180°; N2-C3-C4-C5 0°", "delta_e_kcal_per_mol": 2.49}
{"conformer": "5", "shape": "H14-O1-N2-C3 180°; N2-C3-C4-C5 -116°", "delta_e_kcal_per_mol": 3.54}